**Binding of pairs of molecules (computed, gas phase, best geometry found, against the relaxed molecules far apart, ±0.1 kcal/mol)**

pair: energy gained on contact (kcal/mol)
ethylene oxide, C1CO1 with hydrogen, [H][H]: 1.2
NC(=O)CCCl with acetylene, C#C: 4.9
C=C/C=N/C#N with OC=O: 5.8
CNCC(=O)O with acetaldehyde, CC=O: 6.5